Conformers (computed, gas phase, atoms numbered as in the SMILES, hydrogens last, machine-learned potential, ±0.4 kJ/mol)

CC(=O)NC(=O)NS

| conformer | shape | relative energy (kJ/mol) |
| --- | --- | --- |
| 1 | C1-C2-N4-C5 -1°; C2-N4-C5-O6 -1°; N4-C5-N7-S8 -3°; C5-N7-S8-H14 -87° | 0.0 |
| 2 | C1-C2-N4-C5 -179°; C2-N4-C5-O6 180°; N4-C5-N7-S8 -180°; C5-N7-S8-H14 2°; hydrogen bond N7-H···O3 1.87 Å | 2.4 |
| 3 | C1-C2-N4-C5 -4°; C2-N4-C5-O6 -5°; N4-C5-N7-S8 177°; C5-N7-S8-H14 73° | 13.2 |
| 4 | C1-C2-N4-C5 -172°; C2-N4-C5-O6 134°; N4-C5-N7-S8 -28°; C5-N7-S8-H14 97° | 16.8 |
| 5 | C1-C2-N4-C5 177°; C2-N4-C5-O6 1°; N4-C5-N7-S8 -1°; C5-N7-S8-H14 -89° | 23.6 |

CC(=O)NC(=O)NS(C)(=O)=O

| conformer | shape | relative energy (kJ/mol) |
| --- | --- | --- |
| 1 | C1-C2-N4-C5 -179°; C2-N4-C5-O6 179°; N4-C5-N7-S8 166°; C5-N7-S8-C9 66°; hydrogen bond N7-H···O3 1.87 Å | 0.0 |
| 2 | C1-C2-N4-C5 3°; C2-N4-C5-O6 3°; N4-C5-N7-S8 18°; C5-N7-S8-C9 71°; hydrogen bond N4-H···O11 1.99 Å | 9.9 |
| 3 | C1-C2-N4-C5 2°; C2-N4-C5-O6 3°; N4-C5-N7-S8 -162°; C5-N7-S8-C9 -69° | 22.0 |